# Effects of one substituent (calculated, isolated molecules, 298.15 K, machine-learned potential, ±0.6 kcal/mol)

## Addition of water to the C≡N bond with O

substituent  molecule               product                   reaction enthalpy (kcal/mol)
formyl       CC(C)C(C#N)CC=O        CC(C)C(CC=O)C(N)=O        -18.5
phenoxy      CC(C)C(C#N)COc1ccccc1  CC(C)C(COc1ccccc1)C(N)=O  -17.7
propargyl    C#CCCC(C#N)C(C)C       C#CCCC(C(N)=O)C(C)C       -17.3
phenyl       CC(C)C(C#N)Cc1ccccc1   CC(C)C(Cc1ccccc1)C(N)=O   -16.1
H            CC(C)C(C)C#N           CC(C)C(C)C(N)=O           -16.1
vinyl        C=CCC(C#N)C(C)C        C=CCC(C(N)=O)C(C)C        -15.9

## Bond dissociation enthalpy

substituent      molecule                         product                                  bond dissociation enthalpy (kcal/mol)
isopropyl        CCC(NC(=O)c1ccccc1)C(C)C         CCC(NC(=O)c1c[c]ccc1)C(C)C + [H]         112.2
cyclopropyl      CCC(NC(=O)c1ccccc1)C1CC1         CCC(NC(=O)c1c[c]ccc1)C1CC1 + [H]         112.7
amino            CCC(N)NC(=O)c1ccccc1             CCC(N)NC(=O)c1c[c]ccc1 + [H]             112.7
ethyl            CCC(CC)NC(=O)c1ccccc1            CCC(CC)NC(=O)c1c[c]ccc1 + [H]            112.7
acetyl           CCC(NC(=O)c1ccccc1)C(C)=O        CCC(NC(=O)c1c[c]ccc1)C(C)=O + [H]        112.7
methoxycarbonyl  CCC(NC(=O)c1ccccc1)C(=O)OC       CCC(NC(=O)c1c[c]ccc1)C(=O)OC + [H]       112.8
formyl           CCC(C=O)NC(=O)c1ccccc1           CCC(C=O)NC(=O)c1c[c]ccc1 + [H]           112.8
H                CCCNC(=O)c1ccccc1                CCCNC(=O)c1c[c]ccc1 + [H]                112.8
methoxy          CCC(NC(=O)c1ccccc1)OC            CCC(NC(=O)c1c[c]ccc1)OC + [H]            112.8
ethynyl          C#CC(CC)NC(=O)c1ccccc1           C#CC(CC)NC(=O)c1c[c]ccc1 + [H]           112.8
dimethylamino    CCC(NC(=O)c1ccccc1)N(C)C         CCC(NC(=O)c1c[c]ccc1)N(C)C + [H]         112.8
carboxy          CCC(NC(=O)c1ccccc1)C(=O)O        CCC(NC(=O)c1c[c]ccc1)C(=O)O + [H]        112.9
methylthio       CCC(NC(=O)c1ccccc1)SC            CCC(NC(=O)c1c[c]ccc1)SC + [H]            112.9
trifluoromethyl  CCC(NC(=O)c1ccccc1)C(F)(F)F      CCC(NC(=O)c1c[c]ccc1)C(F)(F)F + [H]      112.9
carbamoyl        CCC(NC(=O)c1ccccc1)C(N)=O        CCC(NC(=O)c1c[c]ccc1)C(N)=O + [H]        112.9
fluoro           CCC(F)NC(=O)c1ccccc1             CCC(F)NC(=O)c1c[c]ccc1 + [H]             112.9
chloro           CCC(Cl)NC(=O)c1ccccc1            CCC(Cl)NC(=O)c1c[c]ccc1 + [H]            113.0
methylsulfonyl   CCC(NC(=O)c1ccccc1)S(C)(=O)=O    CCC(NC(=O)c1c[c]ccc1)S(C)(=O)=O + [H]    113.0
nitro            CCC(NC(=O)c1ccccc1)[N+](=O)[O-]  CCC(NC(=O)c1c[c]ccc1)[N+](=O)[O-] + [H]  113.0
hydroxymethyl    CCC(CO)NC(=O)c1ccccc1            CCC(CO)NC(=O)c1c[c]ccc1 + [H]            113.1

substituent      molecule                product                         bond dissociation enthalpy (kcal/mol)
dimethylamino    CN(C)c1ccc(S)s1         CN(C)c1c[c]c(S)s1 + [H]         115.5
methoxy          COc1ccc(S)s1            COc1c[c]c(S)s1 + [H]            115.7
hydroxy          Oc1ccc(S)s1             Oc1c[c]c(S)s1 + [H]             115.8
acetoxy          CC(=O)Oc1ccc(S)s1       CC(=O)Oc1c[c]c(S)s1 + [H]       115.9
tert-butyl       CC(C)(C)c1ccc(S)s1      CC(C)(C)c1c[c]c(S)s1 + [H]      115.9
aminomethyl      NCc1ccc(S)s1            NCc1c[c]c(S)s1 + [H]            115.9
methylthio       CSc1ccc(S)s1            CSc1c[c]c(S)s1 + [H]            116.0
isopropyl        CC(C)c1ccc(S)s1         CC(C)c1c[c]c(S)s1 + [H]         116.0
ethyl            CCc1ccc(S)s1            CCc1c[c]c(S)s1 + [H]            116.0
methyl           Cc1ccc(S)s1             Cc1c[c]c(S)s1 + [H]             116.0
mercapto         Sc1ccc(S)s1             Sc1[c]cc(S)s1 + [H]             116.1
phenyl           Sc1ccc(-c2ccccc2)s1     Sc1[c]cc(-c2ccccc2)s1 + [H]     116.1
fluoro           Fc1ccc(S)s1             Fc1c[c]c(S)s1 + [H]             116.2
hydroxymethyl    OCc1ccc(S)s1            OCc1c[c]c(S)s1 + [H]            116.2
vinyl            C=Cc1ccc(S)s1           C=Cc1c[c]c(S)s1 + [H]           116.3
carbamoyl        NC(=O)c1ccc(S)s1        NC(=O)c1c[c]c(S)s1 + [H]        116.5
carboxy          O=C(O)c1ccc(S)s1        O=C(O)c1c[c]c(S)s1 + [H]        116.7
nitro            O=[N+]([O-])c1ccc(S)s1  O=[N+]([O-])c1c[c]c(S)s1 + [H]  116.9
trifluoromethyl  FC(F)(F)c1ccc(S)s1      FC(F)(F)c1c[c]c(S)s1 + [H]      117.0
cyano            N#Cc1ccc(S)s1           N#Cc1c[c]c(S)s1 + [H]           117.1